Electron affinities of radicals, calculated (gas phase, 298.15 K, ±2 kJ/mol):

radical	anion	electron affinity (kJ/mol)
[C]#CC(=O)CC(=O)C(=O)OC	[C-]#CC(=O)CC(=O)C(=O)OC	393.5
C#CC(=O)[CH]C(=O)C(=O)OC	C#CC(=O)[CH-]C(=O)C(=O)OC	336.8
[C]#CC(=O)CC(=O)CC(=O)O	[C-]#CC(=O)CC(=O)CC(=O)O	433.6
C#CC(=O)[CH]C(=O)CC(=O)O	C#CC(=O)[CH-]C(=O)CC(=O)O	372.9
C#CC(=O)CC(=O)[CH]C(=O)O	C#CC(=O)CC(=O)[CH-]C(=O)O	310.5
C#CC(=O)CC(=O)CC([O])=O	C#CC(=O)CC(=O)CC(=O)[O-]	396.5
[C]#CCC(=O)CC(=O)C(C)=O	[C-]#CCC(=O)CC(=O)C(C)=O	337.2
C#C[CH]C(=O)CC(=O)C(C)=O	C#C[CH-]C(=O)CC(=O)C(C)=O	258.3
C#CCC(=O)[CH]C(=O)C(C)=O	C#CCC(=O)[CH-]C(=O)C(C)=O	322.3
C#CCC(=O)CC(=O)C([CH2])=O	C#CCC(=O)CC(=O)C([CH2-])=O	253.4
[C]#CCC(=O)CC(=O)C=O	[C-]#CCC(=O)CC(=O)C=O	379.1
C#C[CH]C(=O)CC(=O)C=O	C#C[CH-]C(=O)CC(=O)C=O	255.4
C#CCC(=O)[CH]C(=O)C=O	C#CCC(=O)[CH-]C(=O)C=O	338.8
[C]#CCC(=O)CC(=O)CCO	[C-]#CCC(=O)CC(=O)CCO	359.8
C#C[CH]C(=O)CC(=O)CCO	C#C[CH-]C(=O)CC(=O)CCO	255.5
C#CCC(=O)[CH]C(=O)CCO	C#CCC(=O)[CH-]C(=O)CCO	323.8
C#CCC(=O)CC(=O)[CH]CO	C#CCC(=O)CC(=O)[CH-]CO	251.9
[C]#CCC(=O)CC(=O)CF	[C-]#CCC(=O)CC(=O)CF	354.5
C#C[CH]C(=O)CC(=O)CF	C#C[CH-]C(=O)CC(=O)CF	237.5
C#CCC(=O)[CH]C(=O)CF	C#CCC(=O)[CH-]C(=O)CF	316.3
C#CCC(=O)CC(=O)[CH]F	C#CCC(=O)CC(=O)[CH-]F	216.9
[C]#CCC(=O)CC(=O)c1ccc(Cl)cc1	[C-]#CCC(=O)CC(=O)c1ccc(Cl)cc1	363.1
C#C[CH]C(=O)CC(=O)c1ccc(Cl)cc1	C#C[CH-]C(=O)CC(=O)c1ccc(Cl)cc1	254.2
C#CCC(=O)[CH]C(=O)c1ccc(Cl)cc1	C#CCC(=O)[CH-]C(=O)c1ccc(Cl)cc1	319.5
C=C(C)C(=O)[CH]C(=O)OC	C=C(C)C(=O)[CH-]C(=O)OC	267.9
C=CC(=O)[CH]C(=O)C(F)(F)F	C=CC(=O)[CH-]C(=O)C(F)(F)F	356.3
C=C[CH]C(=O)CC(=O)S	C=C[CH-]C(=O)CC(=O)S	220.8
C=CCC(=O)[CH]C(=O)S	C=CCC(=O)[CH-]C(=O)S	316.1
C=CCC(=O)CC(=O)[S]	C=CCC(=O)CC(=O)[S-]	317.4
C=CCC(=O)[CH]C(=O)[SiH3]	C=CCC(=O)[CH-]C(=O)[SiH3]	314.9
C=CCC(=O)[CH]C(=O)[Si](C)(C)C	C=CCC(=O)[CH-]C(=O)[Si](C)(C)C	297.2